## Binding of pairs of molecules, calculated (isolated molecules, best geometry found, against the relaxed molecules far apart, from a machine-learned potential, ±0.1 kcal/mol)

{"pair": "O=C(F)CBr with Nc1ccccc1 (aniline)", "energy_gained_on_contact_kcal_per_mol": 6.8, "closest_contact": "H···C 2.83 Å"}
{"pair": "CC#N (acetonitrile) with CS(C)=O (dimethyl sulfoxide)", "energy_gained_on_contact_kcal_per_mol": 7.9, "closest_contact": "H···O 2.24 Å"}
{"pair": "CC[C@@H](Br)CO with C=O (formaldehyde)", "energy_gained_on_contact_kcal_per_mol": 4.4, "closest_contact": "H···O 1.90 Å"}
{"pair": "NCC1=CC1 with CC(C)=O (acetone)", "energy_gained_on_contact_kcal_per_mol": 5.4, "closest_contact": "H···O 2.22 Å"}
{"pair": "NC(=O)C=O with c1ccncc1 (pyridine)", "energy_gained_on_contact_kcal_per_mol": 8.0, "closest_contact": "H···N 2.01 Å"}
{"pair": "C[SiH2]C1CC1 with N#Cc1ccccc1 (benzonitrile)", "energy_gained_on_contact_kcal_per_mol": 4.4, "closest_contact": "H···H 2.69 Å"}